Computed bond dissociation enthalpies (gas phase, 298.15 K, from a machine-learned potential, ±0.5 kcal/mol)

CN(C)c1cccc(CSC2CCc3ocnc32)c1:

| bond | radicals formed | bond dissociation enthalpy (kcal/mol) |
| --- | --- | --- |
| C-H | CN(C)c1cccc(CSC2CCc3o[c]nc32)c1 + hydrogen atom ([H]) | 118.4 |
| C-H | CN(C)c1cc[c]c(CSC2CCc3ocnc32)c1 + hydrogen atom ([H]) | 114.0 |
| C-H | CN(C)c1c[c]cc(CSC2CCc3ocnc32)c1 + hydrogen atom ([H]) | 112.0 |
| C-H | CN(C)c1[c]c(CSC2CCc3ocnc32)ccc1 + hydrogen atom ([H]) | 111.5 |
| C-H | CN(C)c1[c]ccc(CSC2CCc3ocnc32)c1 + hydrogen atom ([H]) | 111.4 |
| C-C | CN(C)c1c[c]ccc1 + [CH2]SC1CCc2ocnc21 | 98.4 |
| C-H | CN(C)c1cccc(CSC2[CH]Cc3ocnc32)c1 + hydrogen atom ([H]) | 96.7 |
| C-N | C[N]C + [c]1cccc(CSC2CCc3ocnc32)c1 | 95.1 |
| C-H | [CH2]N(C)c1cccc(CSC2CCc3ocnc32)c1 + hydrogen atom ([H]) | 89.9 |
| C-H | CN(C)c1cccc([CH]SC2CCc3ocnc32)c1 + hydrogen atom ([H]) | 86.3 |
| C-H | CN(C)c1cccc(CSC2C[CH]c3ocnc32)c1 + hydrogen atom ([H]) | 85.7 |
| C-H | CN(C)c1cccc(CS[C]2CCc3ocnc32)c1 + hydrogen atom ([H]) | 85.6 |
| C-N | methyl radical ([CH3]) + C[N]c1cccc(CSC2CCc3ocnc32)c1 | 69.6 |
| C-S | CN(C)c1cccc(C[S])c1 + [CH]1CCc2ocnc21 | 67.2 |
| C-S | [CH2]c1cccc(N(C)C)c1 + [S]C1CCc2ocnc21 | 66.4 |

c1ccc(CN2CCNCC2)cc1:

| bond | radicals formed | bond dissociation enthalpy (kcal/mol) |
| --- | --- | --- |
| C-H | [c]1ccc(CN2CCNCC2)cc1 + hydrogen atom ([H]) | 112.7 |
| C-H | [c]1ccccc1CN1CCNCC1 + hydrogen atom ([H]) | 112.6 |
| C-H | [c]1cccc(CN2CCNCC2)c1 + hydrogen atom ([H]) | 112.3 |
| C-C | phenyl radical ([c]1ccccc1) + [CH2]N1CCNCC1 | 95.5 |
| N-H | c1ccc(CN2CC[N]CC2)cc1 + hydrogen atom ([H]) | 95.3 |
| C-H | [CH]1CN(Cc2ccccc2)CCN1 + hydrogen atom ([H]) | 92.8 |
| C-H | [CH]1CNCCN1Cc1ccccc1 + hydrogen atom ([H]) | 92.8 |
| C-H | [CH](c1ccccc1)N1CCNCC1 + hydrogen atom ([H]) | 84.5 |
| C-N | benzyl radical ([CH2]c1ccccc1) + C1CNCC[N]1 | 69.0 |

COC(=O)NC(=O)NN(C)C:

| bond | radicals formed | bond dissociation enthalpy (kcal/mol) |
| --- | --- | --- |
| N-H | COC(=O)[N]C(=O)NN(C)C + hydrogen atom ([H]) | 115.8 |
| C-N | CO[C]=O + CN(C)NC([NH])=O | 106.5 |
| C-N | COC([NH])=O + CN(C)N[C]=O | 102.4 |
| C-O | methoxy radical (C[O]) + CN(C)NC(=O)N[C]=O | 101.4 |
| C-H | [CH2]OC(=O)NC(=O)NN(C)C + hydrogen atom ([H]) | 100.0 |
| C-H | [CH2]N(C)NC(=O)NC(=O)OC + hydrogen atom ([H]) | 95.4 |
| C-O | methyl radical ([CH3]) + CN(C)NC(=O)NC([O])=O | 90.3 |
| N-H | COC(=O)NC(=O)[N]N(C)C + hydrogen atom ([H]) | 87.6 |
| C-N | COC(=O)N[C]=O + CN(C)[NH] | 80.2 |
| N-N | COC(=O)NC([NH])=O + C[N]C | 73.0 |
| C-N | C[N]NC(=O)NC(=O)OC + methyl radical ([CH3]) | 68.7 |

C#Cc1cccc2ccc(C=O)cc12:

| bond | radicals formed | bond dissociation enthalpy (kcal/mol) |
| --- | --- | --- |
| C-C | [C]#C + O=Cc1ccc2ccc[c]c2c1 | 140.7 |
| C-H | [C]#Cc1cccc2ccc(C=O)cc12 + hydrogen atom ([H]) | 129.8 |
| C-H | C#Cc1cccc2c[c]c(C=O)cc12 + hydrogen atom ([H]) | 114.7 |
| C-H | C#Cc1cccc2ccc(C=O)[c]c12 + hydrogen atom ([H]) | 114.5 |
| C-H | C#Cc1[c]ccc2ccc(C=O)cc12 + hydrogen atom ([H]) | 114.2 |
| C-H | C#Cc1cc[c]c2ccc(C=O)cc12 + hydrogen atom ([H]) | 113.5 |
| C-H | C#Cc1cccc2[c]cc(C=O)cc12 + hydrogen atom ([H]) | 113.2 |
| C-H | C#Cc1c[c]cc2ccc(C=O)cc12 + hydrogen atom ([H]) | 113.1 |
| C-C | C#Cc1cccc2cc[c]cc12 + formyl radical ([CH]=O) | 99.7 |
| C-H | C#Cc1cccc2ccc([C]=O)cc12 + hydrogen atom ([H]) | 91.3 |

COC1CC(CN)OC1=O:

| bond | radicals formed | bond dissociation enthalpy (kcal/mol) |
| --- | --- | --- |
| N-H | COC1CC(C[NH])OC1=O + hydrogen atom ([H]) | 100.8 |
| C-H | COC1[CH]C(CN)OC1=O + hydrogen atom ([H]) | 100.5 |
| C-H | COC1C[C](CN)OC1=O + hydrogen atom ([H]) | 97.7 |
| C-H | [CH2]OC1CC(CN)OC1=O + hydrogen atom ([H]) | 97.1 |
| C-H | COC1CC([CH]N)OC1=O + hydrogen atom ([H]) | 91.9 |
| C-N | [CH2]C1CC(OC)C(=O)O1 + amino radical ([NH2]) | 87.7 |
| C-H | CO[C]1CC(CN)OC1=O + hydrogen atom ([H]) | 85.7 |
| C-O | methyl radical ([CH3]) + NCC1CC([O])C(=O)O1 | 84.7 |
| C-C | COC1C[CH]OC1=O + [CH2]N | 83.8 |
| C-O | methoxy radical (C[O]) + NCC1C[CH]C(=O)O1 | 78.8 |

N#CCOC(=O)OCBr:

| bond | radicals formed | bond dissociation enthalpy (kcal/mol) |
| --- | --- | --- |
| C-C | [C]#N + [CH2]OC(=O)OCBr | 114.0 |
| C-O | N#CC[O] + O=[C]OCBr | 102.4 |
| C-H | N#CCOC(=O)O[CH]Br + hydrogen atom ([H]) | 100.5 |
| C-O | N#CCO[C]=O + [O]CBr | 99.5 |
| C-H | N#C[CH]OC(=O)OCBr + hydrogen atom ([H]) | 91.6 |
| C-O | N#CCOC([O])=O + [CH2]Br | 88.6 |
| C-O | [CH2]C#N + [O]C(=O)OCBr | 77.5 |
| C-Br | [CH2]OC(=O)OCC#N + bromine atom ([Br]) | 68.3 |